## Conformers (calculated, gas phase, atoms numbered as in the SMILES, hydrogens last, ±0.1 kcal/mol)

### CSC(=O)CCC(=O)Oc1ccccc1

conformer: shape, ΔE (kcal/mol)
- 1: C1-S2-C3-O4 0°; S2-C3-C5-C6 169°; C3-C5-C6-C7 -65°; C5-C6-C7-O8 -18°; C6-C7-O9-C10 179°, 0.00
- 2: C1-S2-C3-O4 -1°; S2-C3-C5-C6 174°; C3-C5-C6-C7 57°; C5-C6-C7-O8 -150°; C6-C7-O9-C10 -173°, 0.48
- 3: C1-S2-C3-O4 3°; S2-C3-C5-C6 -146°; C3-C5-C6-C7 -171°; C5-C6-C7-O8 8°; C6-C7-O9-C10 -178°, 0.86
- 4: C1-S2-C3-O4 0°; S2-C3-C5-C6 179°; C3-C5-C6-C7 -180°; C5-C6-C7-O8 0°; C6-C7-O9-C10 -180°, 0.93

### C=C(C)C(=O)CC(=O)C(N)=O

- 1: C1-C2-C4-O5 -175°; C2-C4-C6-C7 168°; C4-C6-C7-O8 112°; C6-C7-C9-N10 173°; C7-C9-N10-H19 -1°, 0.00
- 2: C1-C2-C4-O5 -173°; C2-C4-C6-C7 69°; C4-C6-C7-O8 51°; C6-C7-C9-N10 -174°; C7-C9-N10-H19 -179°, 0.84
- 3: C1-C2-C4-O5 154°; C2-C4-C6-C7 -44°; C4-C6-C7-O8 138°; C6-C7-C9-N10 -177°; C7-C9-N10-H19 0°, 1.16

### O=C(c1ccccc1)[C@@H]1C[C@@H]2CCCC[C@]23CCCC[C@@H]13

- 1: O1-C2-C3-C4 172°; O1-C2-C9-C10 26°; C10 on C11 equatorial; C17 on C16 axial; C21 on C16 equatorial; C15 on C16 axial; C11 on C16 equatorial; C9 on C21 equatorial, 0.00
- 2: O1-C2-C3-C4 2°; O1-C2-C9-C10 96°; C10 on C11 equatorial; C17 on C16 axial; C21 on C16 equatorial; C15 on C16 axial; C11 on C16 equatorial; C9 on C21 equatorial, 0.11
- 3: O1-C2-C3-C4 -7°; O1-C2-C9-C10 27°, 2.82
- 4: O1-C2-C3-C4 179°; O1-C2-C9-C10 99°, 2.90

### O=C(c1ccccc1)[C@@H]1C[C@@H]2CCCC[C@]23CCCC[C@H]13

- 1: O1-C2-C3-C4 -173°; O1-C2-C9-C10 21°; C10 on C11 equatorial; C17 on C16 axial; C21 on C16 equatorial; C15 on C16 axial; C11 on C16 equatorial; C9 on C21 axial, 0.00
- 2: O1-C2-C3-C4 14°; O1-C2-C9-C10 20°; C10 on C11 equatorial; C17 on C16 axial; C21 on C16 equatorial; C15 on C16 axial; C11 on C16 equatorial; C9 on C21 axial, 0.05
- 3: O1-C2-C3-C4 175°; O1-C2-C9-C10 21°, 3.32

### N#Cc1ccc([C@@H]2N[C@@H]2c2ccncc2)cc1

- 1: C5-C6-C7-N8 168°; N8-C9-C10-C11 -174°, 0.00
- 2: C5-C6-C7-N8 140°; N8-C9-C10-C11 161°, 3.19
- 3: C5-C6-C7-N8 166°; N8-C9-C10-C11 13°, 3.84

### O=C(c1noc(O)n1)C(F)(F)F

- 1: O1-C2-C3-N4 180°; O5-C6-O7-H13 180°; O1-C2-C9-F10 119°, 0.00
- 2: O1-C2-C3-N4 0°; O5-C6-O7-H13 180°; O1-C2-C9-F10 0°, 0.82
- 3: O1-C2-C3-N4 -179°; O5-C6-O7-H13 0°; O1-C2-C9-F10 119°, 1.95
- 4: O1-C2-C3-N4 0°; O5-C6-O7-H13 0°; O1-C2-C9-F10 0°, 2.56